Enthalpies of homolysis (calculated, isolated molecules, 298.15 K, some bonds left out, ±2 kJ/mol)

**NC(=O)C1CN([N+](=O)[O-])CCO1**

bond: radicals formed; enthalpy of homolysis (kJ/mol)
N-H: [NH]C(=O)C1CN([N+](=O)[O-])CCO1 + [H]; 487
C-N: [NH2] + O=[C]C1CN([N+](=O)[O-])CCO1; 431
C-H: NC(=O)C1CN([N+](=O)[O-])C[CH]O1 + [H]; 411
C-H: NC(=O)C1[CH]N([N+](=O)[O-])CCO1 + [H]; 397
C-H: NC(=O)C1CN([N+](=O)[O-])[CH]CO1 + [H]; 396
C-H: NC(=O)[C]1CN([N+](=O)[O-])CCO1 + [H]; 379
C-C: N[C]=O + O=[N+]([O-])N1C[CH]OCC1; 361
N-N: NC(=O)C1C[N]CCO1 + O=[N+][O-]; 197

**O=C1C=C(C(F)(F)F)C(=O)O1**

C-H: O=C1[C]=C(C(F)(F)F)C(=O)O1 + [H]; 504
C-C: O=C1[C]=CC(=O)O1 + F[C](F)F; 463
C-F: O=C1C=C([C](F)F)C(=O)O1 + [F]; 460

**Oc1ncc(Cc2ccccc2)cn1**

C-O: [OH] + [c]1ncc(Cc2ccccc2)cn1; 493
C-H: Oc1ncc(Cc2cc[c]cc2)cn1 + [H]; 473
C-H: Oc1ncc(Cc2c[c]ccc2)cn1 + [H]; 472
C-H: Oc1ncc(Cc2[c]cccc2)cn1 + [H]; 471
C-H: Oc1n[c]c(Cc2ccccc2)cn1 + [H]; 447
O-H: [O]c1ncc(Cc2ccccc2)cn1 + [H]; 424
C-C: Oc1nc[c]cn1 + [CH2]c1ccccc1; 392
C-C: [CH2]c1cnc(O)nc1 + [c]1ccccc1; 382
C-H: Oc1ncc([CH]c2ccccc2)cn1 + [H]; 348

**CS(=O)(=O)C[SiH2]Br**

C-H: [CH2]S(=O)(=O)C[SiH2]Br + [H]; 438
C-H: CS(=O)(=O)[CH][SiH2]Br + [H]; 420
Br-Si: CS(=O)(=O)C[SiH2] + [Br]; 398
Si-H: CS(=O)(=O)C[SiH]Br + [H]; 386
C-Si: [CH2]S(C)(=O)=O + [SiH2]Br; 381
C-S: [CH3] + O=[S](=O)C[SiH2]Br; 302
C-S: C[S](=O)=O + [CH2][SiH2]Br; 292

**C#CNC(N)C(=O)O**

C-N: [C]#C + [NH]C(N)C(=O)O; 495
C-H: [C]#CNC(N)C(=O)O + [H]; 491
C-O: C#CNC(N)[C]=O + [OH]; 467
N-H: C#CNC([NH])C(=O)O + [H]; 435
N-H: C#C[N]C(N)C(=O)O + [H]; 370
C-C: C#CN[CH]N + O=[C]O; 363
C-H: C#CN[C](N)C(=O)O + [H]; 322
C-N: C#CN[CH]C(=O)O + [NH2]; 301
C-N: C#C[NH] + N[CH]C(=O)O; 222

**N#CCCC(=O)N=Cc1ccc(C(F)(F)F)cc1**

C-C: [C]#N + [CH2]CC(=O)N=Cc1ccc(C(F)(F)F)cc1; 504
C-F: N#CCCC(=O)N=Cc1ccc([C](F)F)cc1 + [F]; 485
C-H: N#CCCC(=O)N=Cc1c[c]c(C(F)(F)F)cc1 + [H]; 479
C-H: N#CCCC(=O)N=Cc1[c]cc(C(F)(F)F)cc1 + [H]; 477
C-C: N#CCCC(=O)N=Cc1cc[c]cc1 + F[C](F)F; 458
C-C: [CH]=NC(=O)CCC#N + FC(F)(F)c1cc[c]cc1; 452
C-H: N#CCCC(=O)N=[C]c1ccc(C(F)(F)F)cc1 + [H]; 419
C-H: N#CC[CH]C(=O)N=Cc1ccc(C(F)(F)F)cc1 + [H]; 394
C-H: N#C[CH]CC(=O)N=Cc1ccc(C(F)(F)F)cc1 + [H]; 390
C-N: N#CCC[C]=O + [N]=Cc1ccc(C(F)(F)F)cc1; 334
C-C: [CH2]C#N + [CH2]C(=O)N=Cc1ccc(C(F)(F)F)cc1; 326
C-C: [CH2]CC#N + O=[C]N=Cc1ccc(C(F)(F)F)cc1; 279